Calculated conformers of CC(=O)N[C@@H](C1CCCCC1)[C@@H](F)c1ncns1 (isolated molecules, atoms numbered as in the SMILES, hydrogens last, from a machine-learned potential, ±0.4 kJ/mol):

conformer  shape                                                                                                                                              energy above the lowest (kJ/mol)
1          C1-C2-N4-C5 175°; C2-N4-C5-C6 109°; N4-C5-C6-C7 52°; N4-C5-C12-F13 176°; C5-C12-C14-N15 55°; C5 on C6 equatorial; hydrogen bond N4-H···N15 2.20 Å  0.0
2          C1-C2-N4-C5 176°; C2-N4-C5-C6 131°; N4-C5-C6-C7 -61°; N4-C5-C12-F13 -59°; C5-C12-C14-N15 82°; C5 on C6 equatorial                                  0.4
3          C1-C2-N4-C5 177°; C2-N4-C5-C6 123°; N4-C5-C6-C7 -64°; N4-C5-C12-F13 -50°; C5-C12-C14-N15 77°; C5 on C6 equatorial                                  2.7
4          C1-C2-N4-C5 -174°; C2-N4-C5-C6 83°; N4-C5-C6-C7 60°; N4-C5-C12-F13 172°; C5-C12-C14-N15 54°; C5 on C6 equatorial; hydrogen bond N4-H···N15 2.19 Å  5.4
5          C1-C2-N4-C5 173°; C2-N4-C5-C6 117°; N4-C5-C6-C7 -62°; N4-C5-C12-F13 59°; C5-C12-C14-N15 90°; C5 on C6 equatorial                                   8.8